Isomers, calculated (gas phase, 298.15 K):

C14H13NOS (±3 kJ/mol):

isomer,relative enthalpy (kJ/mol)
O=C(CS)Nc1cccc(-c2ccccc2)c1,0
O=C(NCS)c1cccc(-c2ccccc2)c1,2
O=C(NCc1ccccc1)c1cccc(S)c1,16
CC(=O)N/C=C\c1cccc(-c2cccs2)c1,50
C[S@@](=O)c1cccc(/C=C/c2ccncc2)c1,180
C[S@@](=O)/C=C/c1cccc(-c2ccncc2)c1,180

C13H20ClN3O3S (±1.3 kJ/mol):

isomer,relative enthalpy (kJ/mol)
NC(=O)[C@@]1(CCO)SC[C@@H](Cl)C[C@@H]1Nc1c[nH]c(CO)c1,0
NC(=O)[C@@]1(CCO)SC[C@@H](Cl)C[C@H]1Nc1c[nH]c(CO)c1,2
NC(=O)[C@@]1(CCO)SC[C@H](Cl)C[C@H]1Nc1c[nH]c(CO)c1,5
NC(=O)[C@@]1(CCO)SC[C@H](Cl)C[C@@H]1Nc1c[nH]c(CO)c1,13